# Deprotonation enthalpies, calculated (isolated molecules, 298.15 K, ±0.6 kcal/mol)

## O=C(NC(C1CC1)C1CC1)c1ccccc1

ion formed: atom, deprotonation enthalpy (kcal/mol)
- O=C([N-]C(C1CC1)C1CC1)c1ccccc1: N, 349.0

## O=C(NC(CO)C1CC1)c1ccccc1

- O=C([N-]C(CO)C1CC1)c1ccccc1: N, 343.6
- O=C(NC(C[O-])C1CC1)c1ccccc1: O, 357.0

## O=C(NC(CO)c1ccccc1)c1ccccc1

- O=C([N-]C(CO)c1ccccc1)c1ccccc1: N, 339.5

## O=C(NC(Cl)C(=O)O)c1ccccc1

- O=C(NC(Cl)C(=O)[O-])c1ccccc1: O, 324.1
- O=C([N-]C(Cl)C(=O)O)c1ccccc1: N, 325.8
- O=C(N[C-](Cl)C(=O)O)c1ccccc1: C, 350.8

## O=C(NC(Cl)C(F)(F)F)c1ccccc1

- O=C([N-]C(Cl)C(F)(F)F)c1ccccc1: N, 332.1

## O=C(NC(Cl)C1CC1)c1ccccc1

- O=C([N-]C(Cl)C1CC1)c1ccccc1: N, 339.7

## O=C(NC(Cl)CO)c1ccccc1

- O=C([N-]C(Cl)CO)c1ccccc1: N, 337.1
- O=C(NC(Cl)C[O-])c1ccccc1: O, 358.4

## O=C(NC(Cl)[N+](=O)[O-])c1ccccc1

- O=C([N-]C(Cl)[N+](=O)[O-])c1ccccc1: N, 327.5
- O=C(N[C-](Cl)[N+](=O)[O-])c1ccccc1: C, 339.8

## O=C(NC(F)C(=O)O)c1ccccc1

- O=C(NC(F)C(=O)[O-])c1ccccc1: O, 325.4
- O=C([N-]C(F)C(=O)O)c1ccccc1: N, 326.0
- O=C(N[C-](F)C(=O)O)c1ccccc1: C, 358.4

## O=C(NC(F)CO)c1ccccc1

- O=C([N-]C(F)CO)c1ccccc1: N, 336.2
- O=C(NC(F)C[O-])c1ccccc1: O, 359.4

## O=C(NC(F)Cc1ccccc1)c1ccccc1

- O=C([N-]C(F)Cc1ccccc1)c1ccccc1: N, 343.2

## O=C(NC(F)F)c1ccccc1

- O=C([N-]C(F)F)c1ccccc1: N, 337.0